Distorted molecules, computed positions (Å) and forces (eV/Å, ±0.009). Atoms in the order of the SMILES, hydrogens last

# C#CC/C=C/C=C/C=C\c1ccc(Cl)cc1

Energy above the relaxed shape: 2.20 eV

{"atoms": ["C", "C", "C", "C", "C", "C", "C", "C", "C", "C", "C", "C", "C", "Cl", "C", "C", "H", "H", "H", "H", "H", "H", "H", "H", "H", "H", "H", "H", "H"],
 "positions": [[0.91, 1.34, -4.78], [-0.03, 2.13, -4.45], [-1.03, 2.95, -3.97], [-1.45, 2.76, -2.58], [-0.92, 1.77, -1.76], [-1.42, 1.56, -0.44], [-0.93, 0.61, 0.34], [-1.42, 0.41, 1.77], [-0.96, -0.59, 2.69], [0.25, -1.42, 2.43], [1.4, -1.1, 1.88], [2.45, -1.9, 1.74], [2.36, -3.25, 2.33], [3.7, -4.3, 2.06], [1.2, -3.59, 2.86], [0.1, -2.75, 3.02], [1.73, 0.73, -5.14], [-1.87, 2.86, -4.68], [-0.62, 4.02, -4.02], [-2.26, 3.36, -2.19], [-0.16, 1.11, -2.15], [-2.23, 2.2, 0.0], [-0.12, -0.09, 0.02], [-2.33, 1.03, 2.07], [-1.53, -0.69, 3.56], [1.45, 0.05, 1.48], [3.33, -1.55, 1.27], [1.16, -4.64, 3.18], [-0.81, -3.03, 3.49]],
 "forces": [[-3.51, 3.01, 1.05], [6.64, -5.56, -2.11], [-1.1, 3.58, -0.56], [0.53, -2.72, 2.53], [-1.56, 2.04, -1.67], [-0.69, 1.06, 0.15], [0.43, -1.71, 3.22], [0.08, -1.42, 0.51], [0.48, 3.36, -4.45], [-5.33, -3.52, 4.29], [1.01, 6.41, -2.85], [1.2, -3.89, 1.51], [2.94, 4.52, -3.61], [-0.22, -0.23, 0.31], [-2.76, -3.53, 2.39], [2.03, 2.35, -2.06], [-0.64, 0.44, 0.27], [-0.13, 0.42, 0.34], [-0.77, -1.09, -0.33], [0.01, 0.23, -0.11], [0.13, -0.01, 0.06], [0.79, -0.48, -0.72], [-0.7, 0.67, -0.02], [1.37, -0.94, -0.42], [-0.39, -0.4, 1.21], [0.21, -2.93, 0.95], [0.84, 0.03, -0.33], [-0.34, 0.65, 0.11], [-0.55, -0.37, 0.33]]}

# CC(=O)/N=C/[SiH3]

Energy above the relaxed shape: 2.49 eV

{"atoms": ["C", "C", "O", "N", "C", "Si", "H", "H", "H", "H", "H", "H", "H"],
 "positions": [[1.84, 0.25, -1.78], [0.85, 0.89, -0.82], [0.88, 2.07, -0.74], [-0.22, 0.02, -0.38], [-0.62, 0.32, 0.8], [-1.98, -0.76, 1.53], [1.33, -0.14, -2.56], [2.62, 0.68, -1.88], [2.19, -0.71, -1.25], [0.19, 0.99, 1.44], [-1.19, -1.74, 2.67], [-2.55, -1.56, 0.56], [-2.77, 0.06, 2.26]],
 "forces": [[-7.73, -7.58, 6.43], [1.14, -2.07, -3.16], [-0.76, 2.17, 1.51], [0.18, 1.49, -0.05], [2.54, 0.12, 1.65], [4.15, -1.74, 1.8], [-1.37, -0.69, -2.89], [9.25, 6.28, -1.95], [-0.6, 0.98, -0.66], [-2.61, -1.11, -1.19], [-1.12, 1.34, -1.68], [-0.9, -0.89, -1.31], [-2.16, 1.7, 1.51]]}

# Fc1ccc(/C=C\Cc2ccco2)cc1

Energy above the relaxed shape: 0.42 eV

{"atoms": ["F", "C", "C", "C", "C", "C", "C", "C", "C", "C", "C", "C", "O", "C", "C", "H", "H", "H", "H", "H", "H", "H", "H", "H", "H", "H"],
 "positions": [[0.87, 4.17, 2.49], [0.37, 3.08, 2.18], [-0.82, 2.57, 2.81], [-1.37, 1.34, 2.46], [-0.8, 0.55, 1.45], [-1.44, -0.73, 1.12], [-1.55, -1.3, -0.09], [-1.09, -0.72, -1.4], [0.19, -1.32, -1.86], [1.13, -2.1, -1.28], [2.16, -2.3, -2.26], [1.76, -1.62, -3.36], [0.56, -1.02, -3.14], [0.36, 1.01, 0.82], [0.93, 2.23, 1.17], [-1.25, 3.18, 3.59], [-2.25, 0.99, 2.97], [-1.88, -1.26, 1.96], [-2.03, -2.27, -0.14], [-0.98, 0.36, -1.32], [-1.85, -0.91, -2.15], [1.09, -2.48, -0.27], [3.07, -2.87, -2.15], [2.19, -1.48, -4.33], [0.85, 0.4, 0.08], [1.83, 2.59, 0.69]],
 "forces": [[2.01, 4.35, 1.25], [-3.42, -7.42, -2.14], [1.34, 1.28, -0.26], [0.32, 0.15, -0.15], [-0.03, -0.02, 0.02], [0.04, 0.05, 0.02], [-0.02, -0.03, -0.01], [0.03, 0.02, 0.01], [-0.03, 0.02, -0.01], [0.02, -0.01, 0.01], [-0.01, -0.01, 0.01], [0.0, 0.01, -0.01], [0.03, -0.01, 0.0], [-0.13, 0.24, 0.24], [-0.05, 1.54, 1.08], [-0.19, -0.08, 0.11], [0.0, 0.04, 0.02], [-0.01, -0.01, 0.0], [0.0, 0.0, 0.0], [0.0, -0.01, 0.0], [-0.01, -0.01, -0.02], [0.0, 0.0, 0.0], [-0.01, 0.01, -0.01], [-0.01, 0.0, 0.0], [0.03, 0.04, 0.01], [0.11, -0.12, -0.16]]}

# NCCCl

Energy above the relaxed shape: 0.27 eV

{"atoms": ["N", "C", "C", "Cl", "H", "H", "H", "H", "H", "H"],
 "positions": [[-0.43, -0.99, -0.86], [-0.46, 0.32, -0.23], [0.83, 0.58, 0.5], [1.0, -0.46, 1.78], [-1.28, -1.16, -1.38], [-0.36, -1.71, -0.16], [-1.3, 0.45, 0.47], [-0.56, 1.08, -1.01], [1.68, 0.41, -0.15], [0.86, 1.58, 0.92]],
 "forces": [[0.02, 0.0, 0.02], [-0.09, 0.32, -0.44], [-0.21, 1.9, -2.24], [0.45, -2.64, 3.25], [0.0, 0.01, 0.01], [-0.01, -0.03, 0.0], [0.0, -0.01, 0.05], [-0.07, -0.05, -0.02], [-0.06, 0.27, -0.3], [-0.04, 0.23, -0.33]]}